**Calculated bonds broken and formed (gas phase, 298.15 K, bond dissociation enthalpies in kJ/mol, from a machine-learned potential, ±2 kJ/mol)**

O=CC1COOC1 + OO (hydrogen peroxide) -> O=CO (formic acid) + OC1COOC1: ΔH -306 kJ/mol
  broken: C-C in O=CC1COOC1 340, O-O in OO (hydrogen peroxide) 210
  formed: C-O in O=CO (formic acid) 457, C-O in OC1COOC1 399